Geometry, computed (isolated molecules, Å, at the energy minimum):

CC(=O)O/C=N\OC(=O)CF, C5H6FNO4:

Rotational constants (GHz): 3.590, 0.409, 0.369

17
CC(=O)O/C=N\OC(=O)CF C5H6FNO4
H 0.4584 0.6447 -1.9636
O -2.4020 0.1765 2.5621
C 3.1424 -1.6556 -0.1814
C -3.0932 1.4221 0.6242
O 2.4835 -0.3985 -2.1348
O -1.0013 0.1610 0.8627
C 0.2240 0.3158 -0.9635
N -0.8730 0.6844 -0.4392
H 2.5984 -2.5580 0.0888
H 4.0445 -1.9039 -0.7273
H -3.3843 0.9043 -0.2871
O 1.1177 -0.4729 -0.3265
C 2.2721 -0.7892 -1.0268
F -4.2066 1.7069 1.3645
H 3.3850 -1.1311 0.7403
C -2.1763 0.5467 1.4547
H -2.5893 2.3470 0.3528

CC(=O)O/C=N/OC(=O)COC(F)(F)F, C6H6F3NO5:

Rotational constants (GHz): 1.541, 0.196, 0.182

21
CC(=O)O/C=N/OC(=O)COC(F)(F)F C6H6F3NO5
H -4.0173 1.9319 1.3220
C -3.9563 1.2758 2.1873
O -1.8777 0.5106 1.4004
C 2.8330 -0.5992 -3.2800
C -2.5251 1.0147 2.5166
O 2.2786 -1.5386 -2.4988
F 1.9246 -0.0043 -4.0673
N 0.0302 -0.2190 0.5180
F 3.7307 -1.1781 -4.0492
C 2.1238 -0.9038 -0.1892
H 0.5910 -1.7787 -1.4076
C -0.5622 0.2285 1.5469
H -0.1062 0.4007 2.5127
H 0.9333 -0.1049 -1.8044
H -4.4406 0.3371 1.9250
F 3.4196 0.3750 -2.5830
O 3.2718 -1.1569 -0.0109
C 1.3871 -1.0482 -1.5103
O 1.3803 -0.4575 0.8684
H -4.4455 1.7249 3.0433
O -1.9733 1.1902 3.5603

CC(=O)O/C=N/OC(=O)CS(C)(=O)=O, C6H9NO6S:

Rotational constants (GHz): 1.670, 0.213, 0.202

23
CC(=O)O/C=N/OC(=O)CS(C)(=O)=O C6H9NO6S
H 0.5125 -1.2740 -1.7479
H -2.3815 -4.5138 -1.8612
C 0.8543 2.4475 3.4079
N -1.0010 -0.1596 -0.8110
H 0.6030 3.5555 0.7370
H -2.8194 -3.6489 -3.3254
H 1.6733 2.4856 -0.2135
C -0.9094 -3.1571 -2.5515
O -1.1826 1.5980 1.1115
C -0.5212 -1.1413 -1.4577
S 1.9304 2.1078 2.0547
C -1.9989 -4.1430 -2.8097
O 3.0248 3.0289 2.0978
O 0.2276 -3.2186 -2.9121
O 2.1678 0.6969 2.0023
O 0.0719 0.7423 -0.5813
H -0.0499 1.8560 3.3037
O -1.4060 -2.1055 -1.8035
C 0.9644 2.5382 0.6095
H -1.6109 -4.9592 -3.4070
C -0.1971 1.5950 0.4358
H 0.6349 3.5110 3.4263
H 1.4131 2.1585 4.2952